Computed effects of one substituent (gas phase, 298.15 K, ±0.6 kcal/mol)

Bond dissociation enthalpy

substituent	molecule	product	bond dissociation enthalpy (kcal/mol)
acetamido	CC(=O)NCNc1cccc(-c2ccccc2)c1	CC(=O)NCNc1[c]c(-c2ccccc2)ccc1 + [H]	110.1
trifluoromethyl	FC(F)(F)CNc1cccc(-c2ccccc2)c1	FC(F)(F)CNc1[c]c(-c2ccccc2)ccc1 + [H]	112.0
isopropyl	CC(C)CNc1cccc(-c2ccccc2)c1	CC(C)CNc1[c]c(-c2ccccc2)ccc1 + [H]	112.1
cyano	N#CCNc1cccc(-c2ccccc2)c1	N#CCNc1[c]c(-c2ccccc2)ccc1 + [H]	112.3
vinyl	C=CCNc1cccc(-c2ccccc2)c1	C=CCNc1[c]c(-c2ccccc2)ccc1 + [H]	112.5
methyl	CCNc1cccc(-c2ccccc2)c1	CCNc1[c]c(-c2ccccc2)ccc1 + [H]	112.5
formyl	O=CCNc1cccc(-c2ccccc2)c1	O=CCNc1[c]c(-c2ccccc2)ccc1 + [H]	112.6
carbamoyl	NC(=O)CNc1cccc(-c2ccccc2)c1	NC(=O)CNc1[c]c(-c2ccccc2)ccc1 + [H]	112.6

substituent	molecule	product	bond dissociation enthalpy (kcal/mol)
methylsulfonyl	CS(=O)(=O)CCCCc1ccccc1	CS(=O)(=O)C[CH]CCc1ccccc1 + [H]	95.3
acetoxy	CC(=O)OCCCCc1ccccc1	CC(=O)OC[CH]CCc1ccccc1 + [H]	97.8
tert-butyl	CC(C)(C)CCCCc1ccccc1	CC(C)(C)C[CH]CCc1ccccc1 + [H]	98.4
trifluoromethyl	FC(F)(F)CCCCc1ccccc1	FC(F)(F)C[CH]CCc1ccccc1 + [H]	99.1
cyano	N#CCCCCc1ccccc1	N#CC[CH]CCc1ccccc1 + [H]	99.3
vinyl	C=CCCCCc1ccccc1	C=CC[CH]CCc1ccccc1 + [H]	99.3
methoxymethyl	COCCCCCc1ccccc1	COCC[CH]CCc1ccccc1 + [H]	99.4
methoxy	COCCCCc1ccccc1	COC[CH]CCc1ccccc1 + [H]	100.1

Hydrolysis of the C(=O)-N bond with O

substituent	molecule	product	reaction enthalpy (kcal/mol)
chloro	CCC(=O)N(C)CCl	CCC(=O)O + CNCCl	1.9
nitro	CCC(=O)N(C)C[N+](=O)[O-]	CCC(=O)O + CNC[N+](=O)[O-]	2.2
ethynyl	C#CCN(C)C(=O)CC	C#CCNC + CCC(=O)O	4.0
trifluoromethyl	CCC(=O)N(C)CC(F)(F)F	CCC(=O)O + CNCC(F)(F)F	4.2
methoxy	CCC(=O)N(C)COC	CCC(=O)O + CNCOC	4.5
dimethylamino	CCC(=O)N(C)CN(C)C	CCC(=O)O + CNCN(C)C	5.3
4-cyanophenyl	CCC(=O)N(C)Cc1ccc(C#N)cc1	CCC(=O)O + CNCc1ccc(C#N)cc1	5.4
phenyl	CCC(=O)N(C)Cc1ccccc1	CCC(=O)O + CNCc1ccccc1	5.9